## Heats of reaction (computed, isolated molecules, 298.15 K, ±4 kJ/mol)

| reaction | type | heat of reaction (kJ/mol) | Gibbs energy of reaction (kJ/mol) |
| --- | --- | --- | --- |
| COC(=O)c1cccc(C(=O)CC(F)(F)F)c1 + O[N+](=O)[O-] (nitric acid) → COC(=O)c1ccc([N+](=O)[O-])c(C(=O)CC(F)(F)F)c1 + O (water) | nitration of the aromatic ring with nitric acid | -98.3 | -90.9 |
| COC(=O)c1cccc(C(=O)CC2CC2)c1 + NO (hydroxylamine) → COC(=O)c1cccc(C(CC2CC2)=NO)c1 + O (water) | oxime formation | -37.1 | -27.5 |
| COC(=O)c1cccc(C(=O)CC=O)c1 + NO (hydroxylamine) → COC(=O)c1cccc(C(=O)CC=NO)c1 + O (water) | oxime formation | -60.0 | -51.0 |
| COC(=O)c1cccc(C(=O)CCl)c1 + [H][H] (hydrogen) → COC(=O)c1cccc(C(O)CCl)c1 | hydrogenation of the C=O bond | -73.4 | -36.2 |
| COC(=O)c1cccc(C(=O)CS(C)(=O)=O)c1 + ClCl (chlorine) → COC(=O)c1cc(Cl)cc(C(=O)CS(C)(=O)=O)c1 + Cl (hydrogen chloride) | chlorination of the aromatic ring | -115.9 | -113.5 |
| COC(=O)c1cccc(C(=O)CSC)c1 + O (water) → COC(=O)c1cccc(C(O)(O)CSC)c1 | hydration of the carbonyl group | -24.7 | 25.7 |
| COC(=O)c1cccc(C(=O)C[N+](=O)[O-])c1 + ClCl (chlorine) → COC(=O)c1cccc(C(=O)C(Cl)[N+](=O)[O-])c1 + Cl (hydrogen chloride) | chlorination of a saturated carbon | -92.2 | -87.9 |
| COCC(=O)c1cccc(-c2ccccc2)c1 + C (methane) → CC(=O)c1cccc(-c2ccccc2)c1 + COC (dimethyl ether) | exchange of groups with methane | 9.6 | 1.3 |
| COCC(=O)c1cccc(C#N)c1 + C#N (hydrogen cyanide) → COCC(O)(C#N)c1cccc(C#N)c1 | addition of hydrogen cyanide to the carbonyl group | -48.7 | -1.3 |
| COCC(=O)c1cccc(C(=O)O)c1 + ClCl (chlorine) → COCC(=O)c1cccc(C(=O)O)c1Cl + Cl (hydrogen chloride) | chlorination of the aromatic ring | -84.0 | -81.0 |
| COCC(=O)c1cccc(C(=O)OC)c1 + C#N (hydrogen cyanide) → COCC(O)(C#N)c1cccc(C(=O)OC)c1 | addition of hydrogen cyanide to the carbonyl group | -48.2 | -0.6 |
| COCC(=O)c1cccc(C(C)=O)c1 + NO (hydroxylamine) → COCC(=O)c1cccc(C(C)=NO)c1 + O (water) | oxime formation | -42.2 | -36.9 |